Bonds broken and formed, calculated (gas phase, 298.15 K, bond dissociation enthalpies in kJ/mol, from a machine-learned potential, ±1.9 kJ/mol):

OCc1cccc(S)n1 + hydrogen ([H][H]) → methanol (CO) + 2-mercaptopyridine (Sc1ccccn1): ΔH -9 kJ/mol
  broken: C-C in OCc1cccc(S)n1 409, H-H in hydrogen ([H][H]) 435
  formed: C-H in methanol (CO) 402, C-H in 2-mercaptopyridine (Sc1ccccn1) 451

C#CCN=CC=C + hydrogen sulfide (S) → C=CS + C#CCN=C: ΔH 49 kJ/mol
  broken: C-C in C#CCN=CC=C 438, S-H in hydrogen sulfide (S) 380
  formed: C-S in C=CS 361, C-H in C#CCN=C 408

[N-]=[N+]=NC=CCS + hydrogen chloride (Cl) → [N-]=[N+]=NC=CC(S)Cl + hydrogen ([H][H]): ΔH 73 kJ/mol
  broken: C-H in [N-]=[N+]=NC=CCS 335, Cl-H in hydrogen chloride (Cl) 431
  formed: C-Cl in [N-]=[N+]=NC=CC(S)Cl 258, H-H in hydrogen ([H][H]) 435